Bond dissociation enthalpies, computed (gas phase, 298.15 K, ±0.5 kcal/mol)

**Nc1cccc(NCC(F)(F)F)c1**

{"bond": "C-N", "radicals_formed": "amino radical, [NH2] + FC(F)(F)CNc1c[c]ccc1", "bond_dissociation_enthalpy_kcal_per_mol": 104.5}
{"bond": "C-N", "radicals_formed": "Nc1c[c]ccc1 + [NH]CC(F)(F)F", "bond_dissociation_enthalpy_kcal_per_mol": 100.9}
{"bond": "C-N", "radicals_formed": "[NH]c1cccc(N)c1 + [CH2]C(F)(F)F", "bond_dissociation_enthalpy_kcal_per_mol": 73.8}
{"bond": "C-C", "radicals_formed": "[CH2]Nc1cccc(N)c1 + F[C](F)F", "bond_dissociation_enthalpy_kcal_per_mol": 89.9}
{"bond": "C-F", "radicals_formed": "Nc1cccc(NC[C](F)F)c1 + fluorine atom, [F]", "bond_dissociation_enthalpy_kcal_per_mol": 127.1}
{"bond": "N-H", "radicals_formed": "[NH]c1cccc(NCC(F)(F)F)c1 + hydrogen atom, [H]", "bond_dissociation_enthalpy_kcal_per_mol": 91.1}
{"bond": "C-H", "radicals_formed": "Nc1[c]ccc(NCC(F)(F)F)c1 + hydrogen atom, [H]", "bond_dissociation_enthalpy_kcal_per_mol": 114.4}
{"bond": "C-H", "radicals_formed": "Nc1c[c]cc(NCC(F)(F)F)c1 + hydrogen atom, [H]", "bond_dissociation_enthalpy_kcal_per_mol": 112.5}
{"bond": "C-H", "radicals_formed": "Nc1cc[c]c(NCC(F)(F)F)c1 + hydrogen atom, [H]", "bond_dissociation_enthalpy_kcal_per_mol": 113.3}
{"bond": "N-H", "radicals_formed": "Nc1cccc([N]CC(F)(F)F)c1 + hydrogen atom, [H]", "bond_dissociation_enthalpy_kcal_per_mol": 87.5}
{"bond": "C-H", "radicals_formed": "Nc1cccc(N[CH]C(F)(F)F)c1 + hydrogen atom, [H]", "bond_dissociation_enthalpy_kcal_per_mol": 89.9}
{"bond": "C-H", "radicals_formed": "Nc1[c]c(NCC(F)(F)F)ccc1 + hydrogen atom, [H]", "bond_dissociation_enthalpy_kcal_per_mol": 113.0}

**COC(=N)Cc1ccc(N)cc1**

{"bond": "C-O", "radicals_formed": "methyl radical, [CH3] + N=C([O])Cc1ccc(N)cc1", "bond_dissociation_enthalpy_kcal_per_mol": 80.1}
{"bond": "C-O", "radicals_formed": "methoxy radical, C[O] + N=[C]Cc1ccc(N)cc1", "bond_dissociation_enthalpy_kcal_per_mol": 100.1}
{"bond": "C-C", "radicals_formed": "CO[C]=N + [CH2]c1ccc(N)cc1", "bond_dissociation_enthalpy_kcal_per_mol": 82.5}
{"bond": "C-C", "radicals_formed": "[CH2]C(=N)OC + Nc1cc[c]cc1", "bond_dissociation_enthalpy_kcal_per_mol": 98.6}
{"bond": "C-N", "radicals_formed": "COC(=N)Cc1cc[c]cc1 + amino radical, [NH2]", "bond_dissociation_enthalpy_kcal_per_mol": 104.4}
{"bond": "C-H", "radicals_formed": "[CH2]OC(=N)Cc1ccc(N)cc1 + hydrogen atom, [H]", "bond_dissociation_enthalpy_kcal_per_mol": 99.0}
{"bond": "N-H", "radicals_formed": "COC(=[N])Cc1ccc(N)cc1 + hydrogen atom, [H]", "bond_dissociation_enthalpy_kcal_per_mol": 99.5}
{"bond": "C-H", "radicals_formed": "COC(=N)[CH]c1ccc(N)cc1 + hydrogen atom, [H]", "bond_dissociation_enthalpy_kcal_per_mol": 86.0}
{"bond": "C-H", "radicals_formed": "COC(=N)Cc1[c]cc(N)cc1 + hydrogen atom, [H]", "bond_dissociation_enthalpy_kcal_per_mol": 112.7}
{"bond": "C-H", "radicals_formed": "COC(=N)Cc1c[c]c(N)cc1 + hydrogen atom, [H]", "bond_dissociation_enthalpy_kcal_per_mol": 113.3}
{"bond": "N-H", "radicals_formed": "COC(=N)Cc1ccc([NH])cc1 + hydrogen atom, [H]", "bond_dissociation_enthalpy_kcal_per_mol": 91.1}

**c1cnc(-c2ccncc2)nc1**

{"bond": "C-C", "radicals_formed": "[c]1ncccn1 + [c]1ccncc1", "bond_dissociation_enthalpy_kcal_per_mol": 116.6}
{"bond": "C-H", "radicals_formed": "[c]1cnc(-c2ccncc2)nc1 + hydrogen atom, [H]", "bond_dissociation_enthalpy_kcal_per_mol": 114.9}
{"bond": "C-H", "radicals_formed": "[c]1ccnc(-c2ccncc2)n1 + hydrogen atom, [H]", "bond_dissociation_enthalpy_kcal_per_mol": 106.5}
{"bond": "C-H", "radicals_formed": "[c]1cnccc1-c1ncccn1 + hydrogen atom, [H]", "bond_dissociation_enthalpy_kcal_per_mol": 114.6}
{"bond": "C-H", "radicals_formed": "[c]1cc(-c2ncccn2)ccn1 + hydrogen atom, [H]", "bond_dissociation_enthalpy_kcal_per_mol": 107.6}

**OCCC(Cl)CCO**

{"bond": "C-O", "radicals_formed": "hydroxyl radical, [OH] + [CH2]CC(Cl)CCO", "bond_dissociation_enthalpy_kcal_per_mol": 94.8}
{"bond": "C-C", "radicals_formed": "[CH2]O + [CH2]C(Cl)CCO", "bond_dissociation_enthalpy_kcal_per_mol": 86.5}
{"bond": "C-C", "radicals_formed": "[CH2]CO + OCC[CH]Cl", "bond_dissociation_enthalpy_kcal_per_mol": 89.2}
{"bond": "C-Cl", "radicals_formed": "OCC[CH]CCO + chlorine atom, [Cl]", "bond_dissociation_enthalpy_kcal_per_mol": 83.3}
{"bond": "O-H", "radicals_formed": "[O]CCC(Cl)CCO + hydrogen atom, [H]", "bond_dissociation_enthalpy_kcal_per_mol": 105.2}
{"bond": "C-H", "radicals_formed": "O[CH]CC(Cl)CCO + hydrogen atom, [H]", "bond_dissociation_enthalpy_kcal_per_mol": 95.3}
{"bond": "C-H", "radicals_formed": "OC[CH]C(Cl)CCO + hydrogen atom, [H]", "bond_dissociation_enthalpy_kcal_per_mol": 99.3}
{"bond": "C-H", "radicals_formed": "OCC[C](Cl)CCO + hydrogen atom, [H]", "bond_dissociation_enthalpy_kcal_per_mol": 93.2}

**Nc1ccc2cc(CO)oc2c1**

{"bond": "C-N", "radicals_formed": "amino radical, [NH2] + OCc1cc2cc[c]cc2o1", "bond_dissociation_enthalpy_kcal_per_mol": 103.8}
{"bond": "C-C", "radicals_formed": "Nc1ccc2c[c]oc2c1 + [CH2]O", "bond_dissociation_enthalpy_kcal_per_mol": 108.2}
{"bond": "C-O", "radicals_formed": "[CH2]c1cc2ccc(N)cc2o1 + hydroxyl radical, [OH]", "bond_dissociation_enthalpy_kcal_per_mol": 76.2}
{"bond": "N-H", "radicals_formed": "[NH]c1ccc2cc(CO)oc2c1 + hydrogen atom, [H]", "bond_dissociation_enthalpy_kcal_per_mol": 88.8}
{"bond": "C-H", "radicals_formed": "Nc1[c]cc2cc(CO)oc2c1 + hydrogen atom, [H]", "bond_dissociation_enthalpy_kcal_per_mol": 113.8}
{"bond": "C-H", "radicals_formed": "Nc1c[c]c2cc(CO)oc2c1 + hydrogen atom, [H]", "bond_dissociation_enthalpy_kcal_per_mol": 113.3}
{"bond": "C-H", "radicals_formed": "Nc1ccc2[c]c(CO)oc2c1 + hydrogen atom, [H]", "bond_dissociation_enthalpy_kcal_per_mol": 120.0}
{"bond": "C-H", "radicals_formed": "Nc1ccc2cc([CH]O)oc2c1 + hydrogen atom, [H]", "bond_dissociation_enthalpy_kcal_per_mol": 79.6}
{"bond": "O-H", "radicals_formed": "Nc1ccc2cc(C[O])oc2c1 + hydrogen atom, [H]", "bond_dissociation_enthalpy_kcal_per_mol": 106.2}
{"bond": "C-H", "radicals_formed": "Nc1[c]c2oc(CO)cc2cc1 + hydrogen atom, [H]", "bond_dissociation_enthalpy_kcal_per_mol": 115.7}

**CSc1ccccc1F**

{"bond": "C-S", "radicals_formed": "methyl radical, [CH3] + Fc1ccccc1[S]", "bond_dissociation_enthalpy_kcal_per_mol": 67.5}
{"bond": "C-S", "radicals_formed": "C[S] + Fc1[c]cccc1", "bond_dissociation_enthalpy_kcal_per_mol": 87.2}
{"bond": "C-F", "radicals_formed": "CSc1[c]cccc1 + fluorine atom, [F]", "bond_dissociation_enthalpy_kcal_per_mol": 124.5}
{"bond": "C-H", "radicals_formed": "[CH2]Sc1ccccc1F + hydrogen atom, [H]", "bond_dissociation_enthalpy_kcal_per_mol": 95.2}
{"bond": "C-H", "radicals_formed": "CSc1[c]cccc1F + hydrogen atom, [H]", "bond_dissociation_enthalpy_kcal_per_mol": 113.6}
{"bond": "C-H", "radicals_formed": "CSc1c[c]ccc1F + hydrogen atom, [H]", "bond_dissociation_enthalpy_kcal_per_mol": 113.5}
{"bond": "C-H", "radicals_formed": "CSc1cc[c]cc1F + hydrogen atom, [H]", "bond_dissociation_enthalpy_kcal_per_mol": 113.3}
{"bond": "C-H", "radicals_formed": "CSc1ccc[c]c1F + hydrogen atom, [H]", "bond_dissociation_enthalpy_kcal_per_mol": 114.9}

**O=C(O)CC(=O)c1cccc(C(=O)O)c1**

{"bond": "C-O", "radicals_formed": "O=[C]CC(=O)c1cccc(C(=O)O)c1 + hydroxyl radical, [OH]", "bond_dissociation_enthalpy_kcal_per_mol": 109.1}
{"bond": "C-C", "radicals_formed": "O=[C]O + [CH2]C(=O)c1cccc(C(=O)O)c1", "bond_dissociation_enthalpy_kcal_per_mol": 84.9}
{"bond": "C-C", "radicals_formed": "[CH2]C(=O)O + O=[C]c1cccc(C(=O)O)c1", "bond_dissociation_enthalpy_kcal_per_mol": 78.7}
{"bond": "C-C", "radicals_formed": "O=[C]CC(=O)O + O=C(O)c1c[c]ccc1", "bond_dissociation_enthalpy_kcal_per_mol": 98.9}
{"bond": "C-C", "radicals_formed": "O=C(O)CC(=O)c1c[c]ccc1 + O=[C]O", "bond_dissociation_enthalpy_kcal_per_mol": 106.4}
{"bond": "C-O", "radicals_formed": "O=[C]c1cccc(C(=O)CC(=O)O)c1 + hydroxyl radical, [OH]", "bond_dissociation_enthalpy_kcal_per_mol": 110.4}
{"bond": "O-H", "radicals_formed": "[O]C(=O)CC(=O)c1cccc(C(=O)O)c1 + hydrogen atom, [H]", "bond_dissociation_enthalpy_kcal_per_mol": 110.6}
{"bond": "C-H", "radicals_formed": "O=C(O)[CH]C(=O)c1cccc(C(=O)O)c1 + hydrogen atom, [H]", "bond_dissociation_enthalpy_kcal_per_mol": 91.3}
{"bond": "C-H", "radicals_formed": "O=C(O)CC(=O)c1[c]ccc(C(=O)O)c1 + hydrogen atom, [H]", "bond_dissociation_enthalpy_kcal_per_mol": 112.6}
{"bond": "C-H", "radicals_formed": "O=C(O)CC(=O)c1c[c]cc(C(=O)O)c1 + hydrogen atom, [H]", "bond_dissociation_enthalpy_kcal_per_mol": 113.5}
{"bond": "C-H", "radicals_formed": "O=C(O)CC(=O)c1cc[c]c(C(=O)O)c1 + hydrogen atom, [H]", "bond_dissociation_enthalpy_kcal_per_mol": 114.3}
{"bond": "O-H", "radicals_formed": "[O]C(=O)c1cccc(C(=O)CC(=O)O)c1 + hydrogen atom, [H]", "bond_dissociation_enthalpy_kcal_per_mol": 110.2}
{"bond": "C-H", "radicals_formed": "O=C(O)CC(=O)c1[c]c(C(=O)O)ccc1 + hydrogen atom, [H]", "bond_dissociation_enthalpy_kcal_per_mol": 113.1}

**Cc1cc(C(F)(F)F)cc(C(=O)c2ccc3ccccc3c2)c1O**

{"bond": "C-C", "radicals_formed": "methyl radical, [CH3] + O=C(c1ccc2ccccc2c1)c1cc(C(F)(F)F)c[c]c1O", "bond_dissociation_enthalpy_kcal_per_mol": 107.4}
{"bond": "C-C", "radicals_formed": "Cc1c[c]cc(C(=O)c2ccc3ccccc3c2)c1O + F[C](F)F", "bond_dissociation_enthalpy_kcal_per_mol": 112.2}
{"bond": "C-F", "radicals_formed": "Cc1cc([C](F)F)cc(C(=O)c2ccc3ccccc3c2)c1O + fluorine atom, [F]", "bond_dissociation_enthalpy_kcal_per_mol": 120.5}
{"bond": "C-C", "radicals_formed": "Cc1cc(C(F)(F)F)c[c]c1O + O=[C]c1ccc2ccccc2c1", "bond_dissociation_enthalpy_kcal_per_mol": 104.3}
{"bond": "C-C", "radicals_formed": "Cc1cc(C(F)(F)F)cc([C]=O)c1O + [c]1ccc2ccccc2c1", "bond_dissociation_enthalpy_kcal_per_mol": 100.5}
{"bond": "C-O", "radicals_formed": "Cc1[c]c(C(=O)c2ccc3ccccc3c2)cc(C(F)(F)F)c1 + hydroxyl radical, [OH]", "bond_dissociation_enthalpy_kcal_per_mol": 118.8}
{"bond": "C-H", "radicals_formed": "[CH2]c1cc(C(F)(F)F)cc(C(=O)c2ccc3ccccc3c2)c1O + hydrogen atom, [H]", "bond_dissociation_enthalpy_kcal_per_mol": 90.3}
{"bond": "C-H", "radicals_formed": "Cc1[c]c(C(F)(F)F)cc(C(=O)c2ccc3ccccc3c2)c1O + hydrogen atom, [H]", "bond_dissociation_enthalpy_kcal_per_mol": 113.7}
{"bond": "C-H", "radicals_formed": "Cc1cc(C(F)(F)F)[c]c(C(=O)c2ccc3ccccc3c2)c1O + hydrogen atom, [H]", "bond_dissociation_enthalpy_kcal_per_mol": 112.2}
{"bond": "C-H", "radicals_formed": "Cc1cc(C(F)(F)F)cc(C(=O)c2[c]cc3ccccc3c2)c1O + hydrogen atom, [H]", "bond_dissociation_enthalpy_kcal_per_mol": 112.5}
{"bond": "C-H", "radicals_formed": "Cc1cc(C(F)(F)F)cc(C(=O)c2c[c]c3ccccc3c2)c1O + hydrogen atom, [H]", "bond_dissociation_enthalpy_kcal_per_mol": 113.2}
{"bond": "C-H", "radicals_formed": "Cc1cc(C(F)(F)F)cc(C(=O)c2ccc3[c]cccc3c2)c1O + hydrogen atom, [H]", "bond_dissociation_enthalpy_kcal_per_mol": 113.3}
{"bond": "C-H", "radicals_formed": "Cc1cc(C(F)(F)F)cc(C(=O)c2ccc3c[c]ccc3c2)c1O + hydrogen atom, [H]", "bond_dissociation_enthalpy_kcal_per_mol": 112.9}
{"bond": "C-H", "radicals_formed": "Cc1cc(C(F)(F)F)cc(C(=O)c2ccc3cc[c]cc3c2)c1O + hydrogen atom, [H]", "bond_dissociation_enthalpy_kcal_per_mol": 113.1}
{"bond": "C-H", "radicals_formed": "Cc1cc(C(F)(F)F)cc(C(=O)c2ccc3ccc[c]c3c2)c1O + hydrogen atom, [H]", "bond_dissociation_enthalpy_kcal_per_mol": 113.4}
{"bond": "C-H", "radicals_formed": "Cc1cc(C(F)(F)F)cc(C(=O)c2[c]c3ccccc3cc2)c1O + hydrogen atom, [H]", "bond_dissociation_enthalpy_kcal_per_mol": 112.0}
{"bond": "O-H", "radicals_formed": "Cc1cc(C(F)(F)F)cc(C(=O)c2ccc3ccccc3c2)c1[O] + hydrogen atom, [H]", "bond_dissociation_enthalpy_kcal_per_mol": 96.7}